# Proton affinities (calculated, gas phase, 298.15 K, ±2 kJ/mol)

## O=CCCCc1cccs1

ion formed	atom	proton affinity (kJ/mol)
[OH+]=CCCCc1cccs1	O	846.5

## O=P(O)(O)OCCCF

ion formed	atom	proton affinity (kJ/mol)
OP(O)(=[OH+])OCCCF	O	878.1
O=P(O)(O)[OH+]CCCF	O	775.1
O=P(O)([OH2+])OCCCF	O	761.8

## O=S(=O)(O)OCCCCO

ion formed	atom	proton affinity (kJ/mol)
O=S(=O)(O)OCCCC[OH2+]	O	841.5

## O=S(=O)(O)OCCCS

ion formed	atom	proton affinity (kJ/mol)
O=S(=O)(O)OCCC[SH2+]	S	812.5
O=S(O)(=[OH+])OCCCS	O	804.3

## O=[N+]([O-])CCCCO

ion formed	atom	proton affinity (kJ/mol)
O=[N+]([O-])CCCC[OH2+]	O	829.3